Computed enthalpies of isomers (gas phase, 298.15 K):

**C12H20N2 (±0.6 kcal/mol)**

isomer: enthalpy above the lowest of these (kcal/mol)
CCc1ccc(C(C)(C)C)nc1NC: 2.0
CCc1[nH]cnc1CC1CCCCC1: 0.0
CC(C)c1cccc(NCN(C)C)c1: 20.5

**C9H15BO2Si (±0.6 kcal/mol)**

C[Si](C)(C)OB(O)c1ccccc1: 0.0
C[Si](C)(C)c1ccccc1B(O)O: 29.0

**C5H5NOS (±0.4 kcal/mol)**

C=Cc1coc(S)n1: 22.9
Oc1cccnc1S: 2.2
C=Cc1csc(O)n1: 10.6
Oc1ccnc(S)c1: 0.0
Oc1ccc(S)nc1: 3.5
CC(=O)c1nccs1: 0.7

**C20H28N2OS (±0.3 kcal/mol)**

CO[C@@H]1CCCC[C@@H]2[C@@H](/C=C/c3ccnnc3)S[C@@H]3CCC[C@]23C1: 0.0
CO[C@@H]1CCCC[C@@H]2[C@H](/C=C/c3ccnnc3)S[C@@H]3CCC[C@@]23C1: 12.9
CO[C@@H]1CCCC[C@@H]2[C@@H](/C=C/c3ccnnc3)S[C@H]3CCC[C@]32C1: 2.0
CO[C@@H]1CCCC[C@@H]2[C@H](/C=C/c3ccnnc3)S[C@@H]3CCC[C@]23C1: 3.1

**C4H8BNO4 (±0.2 kcal/mol)**

O=C(O)C[C@@H]1C[N@@]1B(O)O: 0.0
O=C(O)C[C@@H]1C[N@]1B(O)O: 5.5

**C10H9FO2 (±0.2 kcal/mol)**

O=C(/C=C(/O)c1ccccc1)CF: 13.6
O=C(/C=C(\O)c1ccccc1)CF: 0.0

**C11H22N2O3S (±0.3 kcal/mol)**

N[C@@H]1C[C@@H](S(N)(=O)=O)C[C@H]2CCCC[C@H]2CO1: 3.3
N[C@@H]1C[C@@H](S(N)(=O)=O)C[C@@H]2CCCC[C@H]2CO1: 0.0
N[C@@H]1C[C@@H](S(N)(=O)=O)C[C@H]2CCCC[C@@H]2CO1: 1.4
N[C@@H]1C[C@H](S(N)(=O)=O)C[C@@H]2CCCC[C@@H]2CO1: 1.2

**C11H11N7O2S (±0.9 kcal/mol)**

Cc1nc(CS(=O)(=O)Nc2nnn[nH]2)c2ccccc2n1: 0.0
C#CCC(=O)N(C)c1c(/C=N/O)n[nH]c1Sc1c[nH]nn1: 89.8